Deprotonation enthalpies (computed, isolated molecules, 298.15 K, from a machine-learned potential, ±2 kJ/mol)

CC(=O)CC(CCNC(C)=O)C(C)C:

ion formed	atom	deprotonation enthalpy (kJ/mol)
CC(=O)[CH-]C(CCNC(C)=O)C(C)C	C	1445
[CH2-]C(=O)CC(CCNC(C)=O)C(C)C	C	1473
CC(=O)CC(CC[N-]C(C)=O)C(C)C	N	1484
[CH2-]C(=O)NCCC(CC(C)=O)C(C)C	C	1559

NCCc1nnc(C(F)(F)F)s1:

ion formed	atom	deprotonation enthalpy (kJ/mol)
[NH-]CCc1nnc(C(F)(F)F)s1	N	1536

O=C(O)c1ccc2cccc(O)c2c1:

ion formed	atom	deprotonation enthalpy (kJ/mol)
O=C(O)c1ccc2cccc([O-])c2c1	O	1400
O=C([O-])c1ccc2cccc(O)c2c1	O	1404

CC(=O)CN=CCCN:

ion formed	atom	deprotonation enthalpy (kJ/mol)
CC(=O)[CH-]N=CCCN	C	1482
[CH2-]C(=O)CN=CCCN	C	1496
CC(=O)CN=CCC[NH-]	N	1605

O=C(O)CNC(=O)c1cccc(C2CC2)c1:

ion formed	atom	deprotonation enthalpy (kJ/mol)
O=C([O-])CNC(=O)c1cccc(C2CC2)c1	O	1383
O=C(O)C[N-]C(=O)c1cccc(C2CC2)c1	N	1397
O=C(O)[CH-]NC(=O)c1cccc(C2CC2)c1	C	1481

NCOC(=O)CC(=O)O:

ion formed	atom	deprotonation enthalpy (kJ/mol)
NCOC(=O)CC(=O)[O-]	O	1394
NCOC(=O)[CH-]C(=O)O	C	1402

C1CC2CSCCC2N1:

ion formed	atom	deprotonation enthalpy (kJ/mol)
C1CC2CSCCC2[N-]1	N	1601